Vibrations, calculated (isolated molecules, harmonic)

C=C(C)c1ccnc(O)c1, C8H9NO:

Harmonic vibrations (cm^-1): 41, 141, 194, 220, 227, 357, 374, 416, 479, 506, 530, 532, 577, 635, 741, 744, 763, 843, 888, 924, 926, 976, 987, 1010, 1026, 1070, 1130, 1134, 1206, 1268, 1303, 1352, 1369, 1418, 1446, 1480, 1492, 1507, 1530, 1607, 1668, 1687, 3037, 3100, 3135, 3156, 3184, 3218, 3224, 3245, 3788
Zero-point energy: 405.6 kJ/mol
Entropy at 298.15 K (vibrations below 60 cm^-1 counted as 60): 385.5 J/(mol K)
Rotational constants (GHz): 2.640, 0.958, 0.717

CC(C)(C)c1ccnc(O)c1, C9H13NO:

Harmonic vibrations (cm^-1): 45, 124, 201, 220, 231, 273, 289, 317, 331, 345, 386, 410, 476, 494, 524, 534, 576, 682, 724, 762, 841, 842, 890, 949, 955, 958, 964, 986, 1010, 1050, 1054, 1129, 1136, 1206, 1242, 1247, 1278, 1298, 1342, 1363, 1401, 1404, 1431, 1481, 1488, 1491, 1495, 1508, 1513, 1522, 1533, 1615, 1668, 3031, 3032, 3036, 3108, 3108, 3113, 3114, 3118, 3120, 3180, 3207, 3230, 3793
Zero-point energy: 540.9 kJ/mol
Entropy at 298.15 K (vibrations below 60 cm^-1 counted as 60): 414.3 J/(mol K)
Rotational constants (GHz): 2.069, 0.757, 0.630

CP(C)c1ccnc(O)c1, C7H10NOP:

Harmonic vibrations (cm^-1): 24, 116, 155, 196, 214, 240, 245, 270, 299, 380, 450, 458, 517, 572, 628, 683, 717, 732, 756, 826, 833, 879, 885, 915, 933, 970, 984, 1007, 1124, 1129, 1206, 1269, 1312, 1326, 1331, 1351, 1466, 1468, 1472, 1477, 1485, 1512, 1598, 1654, 3032, 3035, 3122, 3124, 3131, 3135, 3180, 3200, 3217, 3789
Zero-point energy: 418.9 kJ/mol
Entropy at 298.15 K (vibrations below 60 cm^-1 counted as 60): 414.5 J/(mol K)
Rotational constants (GHz): 2.206, 0.751, 0.595

Cc1ccc(-c2ccnc(O)c2)cc1, C12H11NO:

Harmonic vibrations (cm^-1): 5, 56, 67, 100, 182, 224, 274, 290, 335, 380, 415, 449, 479, 516, 532, 563, 577, 644, 668, 722, 733, 759, 815, 825, 853, 854, 890, 921, 969, 985, 988, 1009, 1010, 1039, 1065, 1068, 1124, 1135, 1197, 1206, 1244, 1261, 1279, 1307, 1339, 1346, 1365, 1418, 1435, 1483, 1496, 1501, 1520, 1563, 1600, 1627, 1664, 1670, 3040, 3107, 3130, 3172, 3173, 3182, 3191, 3193, 3211, 3213, 3792
Zero-point energy: 529.0 kJ/mol
Entropy at 298.15 K (vibrations below 60 cm^-1 counted as 60): 451.0 J/(mol K)
Rotational constants (GHz): 2.141, 0.332, 0.295

Nc1ccc(-c2ccnc(O)c2)cc1, C11H10N2O:

Harmonic vibrations (cm^-1): 56, 68, 101, 187, 224, 275, 290, 302, 353, 400, 417, 460, 482, 517, 533, 565, 578, 616, 644, 669, 730, 742, 759, 830, 833, 840, 856, 888, 920, 961, 976, 985, 1009, 1032, 1068, 1092, 1126, 1148, 1197, 1202, 1261, 1278, 1312, 1313, 1347, 1357, 1367, 1460, 1488, 1521, 1568, 1604, 1633, 1657, 1668, 1675, 3173, 3174, 3182, 3191, 3193, 3210, 3212, 3570, 3674, 3792
Zero-point energy: 501.3 kJ/mol
Entropy at 298.15 K (vibrations below 60 cm^-1 counted as 60): 438.1 J/(mol K)
Rotational constants (GHz): 2.160, 0.331, 0.294